## Enthalpies of homolysis (computed, gas phase, 298.15 K, machine-learned potential, ±2 kJ/mol)

### N#CC1CCCC(O)N1

bond: radicals formed; enthalpy of homolysis (kJ/mol)
C-H: N#C[C]1CCCC(O)N1 + hydrogen atom, [H]; 346
C-O: N#CC1CCC[CH]N1 + hydroxyl radical, [OH]; 391
C-H: N#CC1CCC[C](O)N1 + hydrogen atom, [H]; 392
N-H: N#CC1CCCC(O)[N]1 + hydrogen atom, [H]; 406
C-H: N#CC1C[CH]CC(O)N1 + hydrogen atom, [H]; 413
C-H: N#CC1CC[CH]C(O)N1 + hydrogen atom, [H]; 418
C-H: N#CC1[CH]CCC(O)N1 + hydrogen atom, [H]; 425
O-H: N#CC1CCCC([O])N1 + hydrogen atom, [H]; 444
C-C: [C]#N + OC1CCC[CH]N1; 466

### COc1cccc(NC(=O)CC(F)(F)F)c1

C-O: methyl radical, [CH3] + [O]c1cccc(NC(=O)CC(F)(F)F)c1; 278
C-N: COc1cccc([NH])c1 + O=[C]CC(F)(F)F; 354
C-C: COc1cccc(N[C]=O)c1 + [CH2]C(F)(F)F; 366
C-C: [CH2]C(=O)Nc1cccc(OC)c1 + F[C](F)F; 394
N-H: COc1cccc([N]C(=O)CC(F)(F)F)c1 + hydrogen atom, [H]; 400
C-H: [CH2]Oc1cccc(NC(=O)CC(F)(F)F)c1 + hydrogen atom, [H]; 411
C-H: COc1cccc(NC(=O)[CH]C(F)(F)F)c1 + hydrogen atom, [H]; 417
C-O: methoxy radical, C[O] + O=C(CC(F)(F)F)Nc1c[c]ccc1; 430
C-N: COc1c[c]ccc1 + [NH]C(=O)CC(F)(F)F; 469
C-H: COc1[c]c(NC(=O)CC(F)(F)F)ccc1 + hydrogen atom, [H]; 472
C-H: COc1c[c]cc(NC(=O)CC(F)(F)F)c1 + hydrogen atom, [H]; 473
C-H: COc1[c]ccc(NC(=O)CC(F)(F)F)c1 + hydrogen atom, [H]; 478
C-H: COc1cc[c]c(NC(=O)CC(F)(F)F)c1 + hydrogen atom, [H]; 478
C-F: COc1cccc(NC(=O)C[C](F)F)c1 + fluorine atom, [F]; 529

### NC(=O)CSCO

C-S: [CH2]C(N)=O + OC[S]; 305
C-S: NC(=O)C[S] + [CH2]O; 309
C-C: N[C]=O + [CH2]SCO; 346
C-H: NC(=O)[CH]SCO + hydrogen atom, [H]; 358
C-H: NC(=O)CS[CH]O + hydrogen atom, [H]; 376
C-O: [CH2]SCC(N)=O + hydroxyl radical, [OH]; 377
C-N: amino radical, [NH2] + O=[C]CSCO; 422
O-H: NC(=O)CSC[O] + hydrogen atom, [H]; 441
N-H: [NH]C(=O)CSCO + hydrogen atom, [H]; 480

### c1ccc(C(c2cccs2)C2CCC2)cc1

C-C: [CH](c1ccccc1)c1cccs1 + [CH]1CCC1; 299
C-H: c1ccc([C](c2cccs2)C2CCC2)cc1 + hydrogen atom, [H]; 342
C-C: phenyl radical, [c]1ccccc1 + [CH](c1cccs1)C1CCC1; 367
C-C: [CH](c1ccccc1)C1CCC1 + [c]1cccs1; 401
C-H: c1ccc(C([C]2CCC2)c2cccs2)cc1 + hydrogen atom, [H]; 415
C-H: [CH]1CC(C(c2ccccc2)c2cccs2)C1 + hydrogen atom, [H]; 420
C-H: [CH]1CCC1C(c1ccccc1)c1cccs1 + hydrogen atom, [H]; 420
C-H: [c]1cccc(C(c2cccs2)C2CCC2)c1 + hydrogen atom, [H]; 470
C-H: [c]1ccc(C(c2cccs2)C2CCC2)cc1 + hydrogen atom, [H]; 472
C-H: [c]1ccccc1C(c1cccs1)C1CCC1 + hydrogen atom, [H]; 473
C-H: [c]1ccsc1C(c1ccccc1)C1CCC1 + hydrogen atom, [H]; 480
C-H: [c]1csc(C(c2ccccc2)C2CCC2)c1 + hydrogen atom, [H]; 482
C-H: [c]1ccc(C(c2ccccc2)C2CCC2)s1 + hydrogen atom, [H]; 491